# Bond lengths and angles of C[C@H]1CO[C@@H](Cc2ccccc2)C1 (calculated, isolated molecules, atoms numbered as in the SMILES, hydrogens last)

| bond | length (Å) |
| --- | --- |
| C1-C2 | 1.517 |
| C2-C3 | 1.520 |
| C3-O4 | 1.422 |
| O4-C5 | 1.435 |
| C5-C6 | 1.528 |
| C6-C7 | 1.503 |
| C7:C8 | 1.397 |
| C8:C9 | 1.390 |
| C9:C10 | 1.392 |
| C10:C11 | 1.390 |
| C11:C12 | 1.392 |
| C5-C13 | 1.527 |
| C13-C2 | 1.527 |
| C12:C7 | 1.395 |

| angle | value (degrees) |
| --- | --- |
| C1-C2-C3 | 114.0 |
| C1-C2-C13 | 114.7 |
| C3-C2-C13 | 100.2 |
| C2-C3-O4 | 105.9 |
| C3-O4-C5 | 109.5 |
| O4-C5-C6 | 109.7 |
| O4-C5-C13 | 106.1 |
| C6-C5-C13 | 115.6 |
| C5-C6-C7 | 113.9 |
| C6-C7-C8 | 120.7 |
| C6-C7-C12 | 120.8 |
| C8-C7-C12 | 118.5 |
| C7-C8-C9 | 120.7 |
| C8-C9-C10 | 120.3 |